**Calculated deprotonation enthalpies (gas phase, 298.15 K, from a machine-learned potential, ±0.5 kcal/mol)**

CC(=O)C1CN=NN1

ion formed	atom	deprotonation enthalpy (kcal/mol)
CC(=O)C1CN=N[N-]1	N	349.1
[CH2-]C(=O)C1CN=NN1	C	352.9
CC(=O)[C-]1CN=NN1	C	354.6

NCCOC(=O)CC1CC1

ion formed	atom	deprotonation enthalpy (kcal/mol)
NCCOC(=O)[CH-]C1CC1	C	366.5
[NH-]CCOC(=O)CC1CC1	N	390.6

CSCOC(=O)CBr

ion formed	atom	deprotonation enthalpy (kcal/mol)
CSCOC(=O)[CH-]Br	C	353.4

CN(C)CNS(=O)(=O)CF

ion formed	atom	deprotonation enthalpy (kcal/mol)
CN(C)C[N-]S(=O)(=O)CF	N	339.1
CN(C)CNS(=O)(=O)[CH-]F	C	368.1

C=CCOC(=O)c1cccc(C(N)=O)c1

ion formed	atom	deprotonation enthalpy (kcal/mol)
C=CCOC(=O)c1cccc(C([NH-])=O)c1	N	349.2

O=C(O)Cc1ccc(S)[nH]1

ion formed	atom	deprotonation enthalpy (kcal/mol)
O=C([O-])Cc1ccc(S)[nH]1	O	331.0
O=C(O)Cc1ccc(S)[n-]1	N	332.1
O=C(O)Cc1ccc([S-])[nH]1	S	333.7
O=C(O)[CH-]c1ccc(S)[nH]1	C	344.2